Vibrations, calculated (gas phase, harmonic):

**C=C/C=N/C(=O)CC=O, C6H7NO2**

Vibrational wavenumbers, cm⁻¹: 40, 61, 122, 130, 154, 176, 208, 340, 376, 507, 538, 637, 660, 735, 816, 896, 943, 964, 965, 1000, 1026, 1034, 1179, 1216, 1266, 1308, 1331, 1371, 1418, 1444, 1464, 1653, 1696, 1765, 1782, 2952, 3059, 3080, 3113, 3152, 3193, 3251
Zero-point energy: 3.287 eV
Entropy at 298.15 K (vibrations below 60 cm^-1 counted as 60): 407.5 J/(mol K)
Rotational constants (GHz): 2.762, 0.987, 0.826

**CS[C@H]1CN[C@](C(C)(C)C)(C(C)(C)CN(C)C)C1, C15H32N2S**

Vibrational wavenumbers, cm⁻¹: 38, 48, 57, 74, 86, 96, 133, 155, 169, 180, 184, 210, 242, 252, 259, 266, 272, 280, 305, 317, 332, 343, 346, 368, 374, 384, 387, 395, 414, 424, 450, 455, 465, 466, 504, 521, 553, 618, 647, 742, 769, 823, 835, 843, 882, 891, 921, 940, 950, 951, 959, 964, 971, 975, 980, 987, 993, 1030, 1041, 1057, 1065, 1067, 1071, 1102, 1121, 1128, 1148, 1156, 1182, 1195, 1220, 1231, 1242, 1246, 1252, 1264, 1278, 1285, 1304, 1317, 1346, 1353, 1360, 1366, 1374, 1387, 1403, 1408, 1412, 1437, 1441, 1443, 1468, 1477, 1482, 1490, 1492, 1493, 1495, 1499, 1500, 1503, 1507, 1508, 1511, 1517, 1520, 1527, 1532, 1533, 1539, 1543, 2930, 2936, 2997, 3027, 3035, 3037, 3041, 3041, 3046, 3062, 3064, 3068, 3073, 3085, 3090, 3092, 3105, 3109, 3111, 3114, 3117, 3119, 3120, 3122, 3125, 3127, 3127, 3129, 3138, 3143, 3171, 3558
Zero-point energy: 12.484 eV
Entropy at 298.15 K (vibrations below 60 cm^-1 counted as 60): 622.4 J/(mol K)
Rotational constants (GHz): 0.573, 0.240, 0.201

**Nc1ccc(-c2ccccc2)s1, C10H9NS**

Vibrational wavenumbers, cm⁻¹: 42, 77, 113, 159, 199, 287, 312, 331, 408, 409, 485, 545, 573, 575, 626, 687, 702, 705, 710, 750, 767, 795, 852, 870, 924, 967, 985, 1002, 1016, 1047, 1064, 1101, 1103, 1173, 1203, 1234, 1284, 1302, 1318, 1358, 1399, 1480, 1519, 1551, 1603, 1624, 1651, 1658, 3174, 3181, 3191, 3198, 3205, 3209, 3219, 3544, 3642
Zero-point energy: 4.470 eV
Entropy at 298.15 K (vibrations below 60 cm^-1 counted as 60): 420.9 J/(mol K)
Rotational constants (GHz): 2.685, 0.451, 0.392

**O=[N+]([O-])[C@H]1CCCCCNC1, C7H14N2O2**

Vibrational wavenumbers, cm⁻¹: 23, 76, 135, 182, 222, 237, 259, 312, 341, 373, 412, 468, 515, 549, 709, 721, 771, 776, 812, 846, 876, 888, 946, 962, 1004, 1028, 1048, 1057, 1127, 1134, 1172, 1176, 1208, 1244, 1286, 1290, 1300, 1328, 1343, 1356, 1371, 1379, 1393, 1401, 1405, 1411, 1435, 1481, 1488, 1494, 1497, 1504, 1506, 1518, 1609, 2960, 2969, 3016, 3037, 3044, 3058, 3065, 3072, 3085, 3086, 3094, 3114, 3140, 3572
Zero-point energy: 5.996 eV
Entropy at 298.15 K (vibrations below 60 cm^-1 counted as 60): 417.5 J/(mol K)
Rotational constants (GHz): 1.853, 0.758, 0.655

**C1CNC[C@H]2CCN[C@H]2C1, C8H16N2**

Vibrational wavenumbers, cm⁻¹: 48, 152, 224, 244, 275, 338, 352, 388, 420, 504, 541, 584, 621, 708, 759, 826, 856, 883, 903, 932, 954, 969, 985, 1030, 1037, 1070, 1081, 1097, 1109, 1133, 1180, 1197, 1202, 1237, 1243, 1255, 1270, 1295, 1311, 1341, 1347, 1353, 1374, 1379, 1390, 1399, 1403, 1412, 1450, 1482, 1488, 1490, 1493, 1508, 1511, 1524, 2926, 2954, 3011, 3019, 3022, 3027, 3029, 3051, 3061, 3067, 3073, 3078, 3093, 3111, 3521, 3532
Zero-point energy: 6.580 eV
Entropy at 298.15 K (vibrations below 60 cm^-1 counted as 60): 383.4 J/(mol K)
Rotational constants (GHz): 2.451, 1.060, 0.803